Distorted molecules, calculated positions (Å), relaxed positions (Å), forces (eV/Å, ±0.009) and work on the way back, half of force times distance (eV). Atoms in the order of the SMILES, hydrogens last

O=C1N[C@@H](CCO)[C@H]1[SiH3]

O1: at (1.775, 0.598, 2.587); relaxed (1.923, 0.620, 2.583); force (2.624, 0.126, 4.608); work (0.186)
C2: at (1.382, 0.694, 1.501); relaxed (1.391, 0.612, 1.503); force (6.415, -6.966, 1.057); work (0.316)
N3: at (1.532, -0.048, 0.363); relaxed (1.577, -0.132, 0.374); force (6.815, -8.490, -1.783); work (0.500)
C4: at (0.438, 0.394, -0.402); relaxed (0.475, 0.465, -0.380); force (-1.286, -0.693, 3.668); work (-0.008)
C5: at (-0.777, -0.512, -0.789); relaxed (-0.625, -0.498, -0.784); force (8.794, 7.709, -10.560); work (0.696)
C6: at (-0.258, -1.367, -1.898); relaxed (-0.218, -1.393, -1.933); force (-1.731, -1.523, -2.754); work (0.033)
O7: at (0.943, -2.083, -1.487); relaxed (0.929, -2.138, -1.531); force (-0.231, -2.797, -3.593); work (0.158)
C8: at (0.411, 1.231, 0.927); relaxed (0.231, 1.391, 0.853); force (-15.045, 10.885, -6.809); work (2.477)
Si9: at (-1.384, 1.250, 1.746); relaxed (-1.382, 1.318, 1.804); force (2.796, 1.518, 1.625); work (0.102)
H10: at (2.179, -1.088, 0.172); relaxed (2.077, -0.989, 0.205); force (-2.313, 4.057, 0.698); work (0.330)
H11: at (0.676, 1.005, -1.163); relaxed (0.825, 1.017, -1.256); force (1.012, 1.877, -3.079); work (0.230)
H12: at (-1.413, 0.161, -1.071); relaxed (-1.505, 0.071, -1.091); force (-4.586, 2.910, -1.378); work (0.094)
H13: at (-0.820, -1.060, -0.149); relaxed (-0.905, -1.113, 0.074); force (-2.830, -10.732, 13.729); work (1.935)
H14: at (-1.178, -2.053, -2.233); relaxed (-1.039, -2.065, -2.192); force (2.119, 0.735, 0.757); work (0.158)
H15: at (-0.067, -0.774, -2.815); relaxed (0.018, -0.783, -2.811); force (0.229, -0.164, 0.472); work (0.011)
H16: at (1.186, -2.845, -2.291); relaxed (1.170, -2.734, -2.241); force (-1.236, 3.467, 3.504); work (0.290)
H17: at (0.565, 2.267, 0.500); relaxed (0.498, 2.432, 0.667); force (-0.109, -0.349, 1.156); work (0.071)
H18: at (-1.266, 2.242, 2.929); relaxed (-1.291, 2.213, 2.969); force (-0.348, -0.700, -0.853); work (-0.003)
H19: at (-2.456, 1.633, 0.893); relaxed (-2.494, 1.763, 0.936); force (-0.625, 0.199, -0.809); work (0.007)
H20: at (-1.490, -0.065, 2.269); relaxed (-1.657, -0.059, 2.255); force (-0.466, -1.070, 0.345); work (0.033)

Sum of the work: 7.618 eV. Energy above the relaxed shape: 7.115 eV

Cc1ccc(C/N=C/CCO)cc1

C1: at (1.578, 4.020, 1.876); relaxed (1.517, 4.031, 1.724); force (0.480, -2.466, -7.683); work (0.556)
C2: at (0.686, 2.776, 1.326); relaxed (0.687, 2.849, 1.309); force (3.454, 5.589, -5.921); work (0.256)
C3: at (0.471, 2.497, -0.067); relaxed (0.540, 2.506, -0.035); force (0.687, -0.335, 3.624); work (0.080)
C4: at (-0.262, 1.313, -0.334); relaxed (-0.217, 1.404, -0.416); force (6.095, 8.534, -7.955); work (0.852)
C5: at (-0.763, 0.590, 0.500); relaxed (-0.843, 0.610, 0.542); force (-6.743, -5.887, 10.577); work (0.433)
C6: at (-1.658, -0.545, 0.099); relaxed (-1.673, -0.578, 0.132); force (0.145, -2.241, 0.375); work (0.042)
N7: at (-0.891, -1.506, -0.714); relaxed (-0.921, -1.453, -0.756); force (-2.647, 20.810, -4.367); work (0.683)
C8: at (-0.768, -2.569, -0.522); relaxed (-0.794, -2.669, -0.412); force (0.320, -19.297, 7.508); work (1.374)
C9: at (-0.003, -3.540, -1.253); relaxed (-0.035, -3.652, -1.246); force (-3.550, -3.744, -3.904); work (0.253)
C10: at (0.330, -3.022, -2.665); relaxed (0.434, -3.081, -2.575); force (16.189, -6.575, 9.808); work (1.477)
O11: at (1.316, -2.037, -2.355); relaxed (1.345, -2.016, -2.408); force (1.166, 0.240, -1.686); work (0.064)
C12: at (-0.781, 0.997, 1.990); relaxed (-0.695, 0.945, 1.885); force (1.613, -0.127, -8.286); work (0.508)
C13: at (-0.001, 2.095, 2.154); relaxed (0.057, 2.052, 2.262); force (-2.967, -4.068, 8.873); work (0.481)
H14: at (0.994, 4.639, 2.421); relaxed (0.990, 4.639, 2.459); force (-1.154, 1.637, 2.436); work (0.049)
H15: at (2.518, 3.557, 2.144); relaxed (2.455, 3.708, 2.177); force (0.071, 0.706, 0.833); work (0.065)
H16: at (1.774, 4.654, 0.777); relaxed (1.757, 4.660, 0.870); force (-0.190, -1.568, 3.206); work (0.146)
H17: at (0.971, 3.066, -0.814); relaxed (1.020, 3.112, -0.793); force (0.071, 0.239, -0.563); work (0.001)
H18: at (-0.232, 1.230, -1.381); relaxed (-0.319, 1.156, -1.464); force (-0.755, -1.262, -1.326); work (0.135)
H19: at (-2.116, -1.113, 0.961); relaxed (-2.027, -1.110, 1.022); force (0.677, 0.486, -0.286); work (0.022)
H20: at (-2.529, -0.263, -0.479); relaxed (-2.550, -0.235, -0.422); force (0.107, 0.508, -0.338); work (-0.004)
H21: at (-1.243, -3.040, 0.473); relaxed (-1.233, -3.040, 0.522); force (0.492, 0.359, -1.183); work (-0.027)
H22: at (0.793, -3.906, -0.708); relaxed (0.825, -4.003, -0.669); force (1.960, -0.472, 0.912); work (0.072)
H23: at (-0.698, -4.572, -1.429); relaxed (-0.670, -4.527, -1.418); force (1.419, 2.585, 0.702); work (0.082)
H24: at (-0.380, -2.786, -3.085); relaxed (-0.435, -2.762, -3.158); force (-12.497, 4.509, -8.174); work (0.696)
H25: at (1.051, -3.880, -3.125); relaxed (0.954, -3.852, -3.140); force (-2.328, 2.009, 0.324); work (0.139)
H26: at (1.000, -1.255, -1.923); relaxed (0.847, -1.331, -1.946); force (-1.012, 0.217, 0.220); work (0.067)
H27: at (-1.259, 0.278, 2.513); relaxed (-1.172, 0.337, 2.643); force (-1.210, -1.306, 2.719); work (0.086)
H28: at (0.151, 2.208, 3.246); relaxed (0.156, 2.298, 3.313); force (0.110, 0.923, -0.448); work (0.027)

Sum of the work: 8.612 eV. Energy above the relaxed shape: 7.996 eV

CP(C)[C@@H]1CCC=C1c1ccccc1

C1: at (-0.484, 2.202, 0.681); relaxed (-0.432, 2.178, 0.682); force (0.139, -1.790, -0.385); work (0.025)
P2: at (-0.146, 1.844, -1.118); relaxed (-0.225, 1.848, -1.113); force (-2.204, 0.732, 0.059); work (0.089)
C3: at (1.185, 3.005, -1.447); relaxed (1.162, 3.015, -1.431); force (-0.110, 0.593, 0.161); work (0.006)
C4: at (0.733, 0.289, -1.117); relaxed (0.752, 0.262, -1.088); force (0.950, -2.030, -0.132); work (0.035)
C5: at (1.122, -0.148, -2.617); relaxed (1.063, -0.175, -2.533); force (-2.813, -3.466, 4.284); work (0.310)
C6: at (-0.130, -1.120, -2.878); relaxed (-0.114, -1.081, -2.929); force (-0.702, 4.132, -3.286); work (0.159)
C7: at (-0.585, -1.603, -1.617); relaxed (-0.574, -1.609, -1.601); force (-0.962, -1.918, 0.740); work (0.006)
C8: at (-0.116, -0.942, -0.596); relaxed (-0.091, -0.888, -0.577); force (1.438, 2.676, 1.809); work (0.107)
C9: at (-0.368, -1.158, 0.881); relaxed (-0.363, -1.132, 0.848); force (1.148, 0.950, -4.008); work (0.081)
C10: at (0.618, -0.863, 1.757); relaxed (0.625, -0.920, 1.815); force (-0.149, -0.903, 4.357); work (0.152)
C11: at (0.307, -1.130, 3.191); relaxed (0.374, -1.171, 3.157); force (2.790, 0.966, -3.898); work (0.140)
C12: at (-0.859, -1.647, 3.578); relaxed (-0.874, -1.632, 3.562); force (-1.413, -0.048, 0.646); work (0.005)
C13: at (-1.816, -1.854, 2.630); relaxed (-1.868, -1.843, 2.612); force (-3.188, -0.764, -2.172); work (0.098)
C14: at (-1.588, -1.601, 1.255); relaxed (-1.615, -1.594, 1.269); force (-1.738, -1.050, 2.692); work (0.039)
H15: at (-1.185, 1.441, 1.109); relaxed (-1.178, 1.511, 1.110); force (0.397, 0.886, -0.444); work (0.032)
H16: at (0.436, 2.112, 1.224); relaxed (0.502, 2.060, 1.234); force (0.674, -0.155, 0.482); work (0.029)
H17: at (-0.810, 3.202, 0.820); relaxed (-0.785, 3.203, 0.801); force (-0.684, 0.798, -0.073); work (-0.007)
H18: at (1.505, 2.891, -2.466); relaxed (1.533, 2.892, -2.447); force (0.380, -0.124, -0.420); work (0.001)
H19: at (2.001, 2.909, -0.756); relaxed (1.985, 2.865, -0.730); force (0.648, -0.157, 0.257); work (0.002)
H20: at (0.813, 4.024, -1.361); relaxed (0.798, 4.038, -1.331); force (-0.176, 0.061, 0.029); work (0.002)
H21: at (1.649, 0.404, -0.550); relaxed (1.659, 0.422, -0.498); force (0.312, -0.020, 0.369); work (0.011)
H22: at (1.995, -0.793, -2.535); relaxed (1.984, -0.760, -2.533); force (0.240, 0.462, -0.392); work (0.006)
H23: at (1.139, 0.658, -3.223); relaxed (1.200, 0.663, -3.216); force (0.507, 2.252, -2.255); work (0.013)
H24: at (0.147, -1.821, -3.601); relaxed (0.182, -1.868, -3.622); force (0.251, -1.459, -0.982); work (0.049)
H25: at (-0.986, -0.458, -3.447); relaxed (-0.912, -0.509, -3.409); force (1.760, -1.460, 1.364); work (0.128)
H26: at (-1.206, -2.479, -1.466); relaxed (-1.227, -2.463, -1.489); force (-0.065, 0.014, -0.328); work (0.005)
H27: at (1.614, -0.564, 1.466); relaxed (1.601, -0.566, 1.511); force (-0.147, 0.130, 0.025); work (0.001)
H28: at (1.097, -1.027, 3.866); relaxed (1.153, -1.007, 3.889); force (1.008, 0.431, 1.027); work (0.044)
H29: at (-1.102, -1.793, 4.605); relaxed (-1.073, -1.820, 4.608); force (0.088, -0.257, 0.591); work (0.006)
H30: at (-2.863, -2.227, 2.869); relaxed (-2.845, -2.191, 2.917); force (1.563, 0.489, 0.036); work (0.024)
H31: at (-2.390, -1.773, 0.555); relaxed (-2.398, -1.734, 0.536); force (0.061, 0.028, -0.156); work (0.002)

Sum of the work: 1.598 eV. Energy above the relaxed shape: 1.625 eV

COC(=O)c1cccc(F)c1

C1: at (-2.395, -0.173, 2.460); relaxed (-2.395, -0.173, 2.460); force (-0.246, -0.059, 0.210); work (0.000)
O2: at (-1.415, 0.268, 1.514); relaxed (-1.415, 0.268, 1.514); force (0.370, -1.445, -0.575); work (0.000)
C3: at (-0.854, -0.719, 0.802); relaxed (-0.854, -0.719, 0.802); force (-1.787, -6.242, 1.024); work (0.000)
O4: at (-1.194, -2.116, 0.970); relaxed (-1.137, -1.883, 0.942); force (1.971, 8.435, -0.924); work (1.052)
C5: at (0.150, -0.215, -0.175); relaxed (0.150, -0.215, -0.175); force (-0.371, -0.789, 0.274); work (0.000)
C6: at (0.817, -1.148, -0.965); relaxed (0.817, -1.148, -0.965); force (0.103, -0.076, -0.117); work (0.000)
C7: at (1.758, -0.721, -1.892); relaxed (1.758, -0.721, -1.892); force (-0.058, 0.005, 0.047); work (0.000)
C8: at (2.037, 0.634, -2.038); relaxed (2.037, 0.634, -2.038); force (0.057, -0.019, -0.044); work (0.000)
C9: at (1.359, 1.537, -1.239); relaxed (1.359, 1.537, -1.239); force (-0.045, 0.050, 0.046); work (0.000)
F10: at (1.625, 2.846, -1.376); relaxed (1.625, 2.846, -1.376); force (-0.022, -0.062, 0.018); work (0.000)
C11: at (0.418, 1.146, -0.307); relaxed (0.418, 1.146, -0.307); force (-0.041, 0.158, 0.071); work (0.000)
H12: at (-1.944, -0.850, 3.180); relaxed (-1.944, -0.850, 3.180); force (0.036, -0.003, -0.046); work (0.000)
H13: at (-2.754, 0.726, 2.947); relaxed (-2.754, 0.726, 2.947); force (0.012, 0.040, -0.005); work (0.000)
H14: at (-3.205, -0.686, 1.949); relaxed (-3.205, -0.686, 1.949); force (0.059, 0.006, -0.019); work (0.000)
H15: at (0.585, -2.195, -0.841); relaxed (0.585, -2.195, -0.841); force (-0.031, 0.002, 0.038); work (0.000)
H16: at (2.277, -1.441, -2.507); relaxed (2.277, -1.441, -2.507); force (0.003, -0.010, 0.000); work (0.000)
H17: at (2.764, 0.993, -2.752); relaxed (2.764, 0.993, -2.752); force (-0.021, 0.000, 0.018); work (0.000)
H18: at (-0.089, 1.881, 0.298); relaxed (-0.089, 1.881, 0.298); force (0.013, 0.008, -0.015); work (0.000)

Sum of the work: 1.052 eV. Energy above the relaxed shape: 1.385 eV

O=[N+]([O-])/C=C\C=C\[C@@H]1CO1

O1: at (-2.264, 1.871, 3.461); relaxed (-2.429, 1.813, 3.514); force (-4.415, -1.464, 1.888); work (0.457)
N2: at (-2.123, 1.164, 2.464); relaxed (-1.979, 1.264, 2.515); force (8.513, 6.651, 1.150); work (0.975)
O3: at (-2.503, 0.200, 1.952); relaxed (-2.495, 0.304, 1.956); force (-2.829, -2.692, -0.402); work (-0.152)
C4: at (-0.639, 1.866, 2.072); relaxed (-0.749, 1.827, 1.998); force (-3.400, -10.079, -9.513); work (0.736)
C5: at (-0.186, 1.230, 0.839); relaxed (-0.039, 1.333, 0.975); force (4.658, 7.727, 5.021); work (1.082)
C6: at (-0.381, 0.198, -0.069); relaxed (-0.273, 0.176, 0.137); force (-3.215, 0.535, 4.086); work (0.241)
C7: at (0.570, 0.000, -0.898); relaxed (0.609, -0.156, -0.818); force (0.096, -3.403, -0.646); work (0.241)
C8: at (0.592, -1.228, -1.549); relaxed (0.448, -1.330, -1.685); force (-6.929, -3.148, -2.422); work (0.824)
C9: at (1.580, -1.988, -2.175); relaxed (1.622, -2.038, -2.206); force (5.798, 2.190, -2.067); work (0.099)
O10: at (0.857, -0.967, -3.029); relaxed (0.882, -1.157, -3.043); force (0.549, -1.836, 1.821); work (0.169)
H11: at (-0.341, 2.647, 2.561); relaxed (-0.458, 2.698, 2.558); force (1.543, 4.132, 2.771); work (0.011)
H12: at (0.977, 1.799, 0.654); relaxed (0.861, 1.897, 0.752); force (-3.276, -1.420, 0.245); work (0.132)
H13: at (-1.170, -0.448, 0.321); relaxed (-1.161, -0.413, 0.298); force (0.128, -0.464, -1.442); work (0.009)
H14: at (1.414, 0.473, -1.079); relaxed (1.496, 0.445, -0.989); force (3.379, 3.344, -0.244); work (0.081)
H15: at (-0.560, -1.780, -1.375); relaxed (-0.479, -1.882, -1.581); force (3.473, 1.126, -0.675); work (0.153)
H16: at (2.777, -1.599, -2.003); relaxed (2.610, -1.689, -1.932); force (-3.315, -1.146, -0.317); work (0.317)
H17: at (1.601, -2.974, -2.628); relaxed (1.534, -3.089, -2.448); force (-0.758, -0.051, 0.747); work (0.096)

Sum of the work: 5.470 eV. Energy above the relaxed shape: 5.876 eV